Computed conformers (isolated molecules, atoms numbered as in the SMILES, hydrogens last, from a machine-learned potential, ±0.1 kcal/mol)

C=C[C@H](OC/C=C\[SiH3])c1ccc([N+](=O)[O-])cc1

conformer	shape	energy above the lowest (kcal/mol)
1	C1-C2-C3-O4 132°; C2-C3-O4-C5 166°; C3-O4-C5-C6 176°; O4-C5-C6-C7 -3°; C2-C3-C9-C10 -99°	0.00
2	C1-C2-C3-O4 -125°; C2-C3-O4-C5 169°; C3-O4-C5-C6 175°; O4-C5-C6-C7 -3°; C2-C3-C9-C10 -95°	0.23
3	C1-C2-C3-O4 -125°; C2-C3-O4-C5 180°; C3-O4-C5-C6 -58°; O4-C5-C6-C7 125°; C2-C3-C9-C10 -102°	0.55
4	C1-C2-C3-O4 -120°; C2-C3-O4-C5 78°; C3-O4-C5-C6 -166°; O4-C5-C6-C7 18°; C2-C3-C9-C10 -50°	0.56
5	C1-C2-C3-O4 2°; C2-C3-O4-C5 172°; C3-O4-C5-C6 -178°; O4-C5-C6-C7 -123°; C2-C3-C9-C10 -106°	1.54

NC(=O)CC(=O)SCC1CC1

conformer	shape	energy above the lowest (kcal/mol)
1	H12-N1-C2-O3 8°; N1-C2-C4-C5 43°; C2-C4-C5-O6 -51°; C4-C5-S7-C8 177°; C5-S7-C8-C9 -95°; hydrogen bond N1-H···O6 2.06 Å	0.00
2	H12-N1-C2-O3 -170°; N1-C2-C4-C5 -43°; C2-C4-C5-O6 53°; C4-C5-S7-C8 -180°; C5-S7-C8-C9 -95°; hydrogen bond N1-H···O6 2.07 Å	0.03
3	H12-N1-C2-O3 7°; N1-C2-C4-C5 41°; C2-C4-C5-O6 -49°; C4-C5-S7-C8 177°; C5-S7-C8-C9 -78°; hydrogen bond N1-H···O6 2.05 Å	0.07
4	H12-N1-C2-O3 -8°; N1-C2-C4-C5 -44°; C2-C4-C5-O6 52°; C4-C5-S7-C8 -178°; C5-S7-C8-C9 178°; hydrogen bond N1-H···O6 2.06 Å	0.64
5	H12-N1-C2-O3 -169°; N1-C2-C4-C5 -43°; C2-C4-C5-O6 51°; C4-C5-S7-C8 -178°; C5-S7-C8-C9 174°; hydrogen bond N1-H···O6 2.05 Å	0.64

C=CCC(=O)N(C)CC=C

conformer	shape	energy above the lowest (kcal/mol)
1	C1-C2-C3-C4 -4°; C2-C3-C4-O5 97°; C3-C4-N6-C7 -178°; C4-N6-C8-C9 -91°; N6-C8-C9-C10 6°	0.00
2	C1-C2-C3-C4 -129°; C2-C3-C4-O5 -10°; C3-C4-N6-C7 -177°; C4-N6-C8-C9 -89°; N6-C8-C9-C10 7°	0.17
3	C1-C2-C3-C4 -129°; C2-C3-C4-O5 -89°; C3-C4-N6-C7 -5°; C4-N6-C8-C9 99°; N6-C8-C9-C10 117°	0.33
4	C1-C2-C3-C4 -131°; C2-C3-C4-O5 -103°; C3-C4-N6-C7 12°; C4-N6-C8-C9 -88°; N6-C8-C9-C10 -116°	0.57
5	C1-C2-C3-C4 -127°; C2-C3-C4-O5 -96°; C3-C4-N6-C7 -178°; C4-N6-C8-C9 -103°; N6-C8-C9-C10 -119°	0.69

O=Cc1ncnc(O)n1

conformer	shape	energy above the lowest (kcal/mol)
1	O1-C2-C3-N4 179°; N6-C7-O8-H12 -180°	0.00
2	O1-C2-C3-N4 0°; N6-C7-O8-H12 0°	0.44
3	O1-C2-C3-N4 -1°; N6-C7-O8-H12 -180°	0.77

C(=C/[C@]12COC[C@H]1CSCN2)/c1cccnn1

conformer	shape	energy above the lowest (kcal/mol)
1	C1-C2-C3-C4 169°; C2-C1-C12-C13 -160°; hydrogen bond N11-H···N17 2.10 Å	0.00
2	C1-C2-C3-C4 168°; C2-C1-C12-C13 -143°; hydrogen bond N11-H···N17 2.04 Å	0.39
3	C1-C2-C3-C4 -82°; C2-C1-C12-C13 -169°; C2 on C3 axial; C4 on C3 equatorial; C6 on C7 axial; hydrogen bond N11-H···N17 2.04 Å	0.62
4	C1-C2-C3-C4 -54°; C2-C1-C12-C13 -24°	1.19
5	C1-C2-C3-C4 -81°; C2-C1-C12-C13 -141°	3.01

C=C(C)N[C@H](S)C(=O)O

conformer	shape	energy above the lowest (kcal/mol)
1	C1-C2-N4-C5 -10°; C2-N4-C5-S6 -67°; N4-C5-S6-H17 -68°; N4-C5-C7-O8 37°; C5-C7-O9-H18 -177°	0.00
2	C1-C2-N4-C5 15°; C2-N4-C5-S6 -177°; N4-C5-S6-H17 -74°; N4-C5-C7-O8 42°; C5-C7-O9-H18 -177°	1.30
3	C1-C2-N4-C5 143°; C2-N4-C5-S6 -61°; N4-C5-S6-H17 174°; N4-C5-C7-O8 22°; C5-C7-O9-H18 -176°	1.92
4	C1-C2-N4-C5 -8°; C2-N4-C5-S6 -70°; N4-C5-S6-H17 -176°; N4-C5-C7-O8 -153°; C5-C7-O9-H18 177°	1.99
5	C1-C2-N4-C5 -11°; C2-N4-C5-S6 -164°; N4-C5-S6-H17 -64°; N4-C5-C7-O8 -137°; C5-C7-O9-H18 178°	2.18